# Computed tautomeric equilibria (gas phase, 298.15 K, ±1.4 to 3 kJ/mol)

tautomer A: tautomer B; ΔH (A to B) (kJ/mol); ΔG (A to B) (kJ/mol)
- CCc1cc(OC)nc(C(F)(F)F)n1: CC=C1C=C(OC)NC(C(F)(F)F)=N1; 108; 105
- CC(=O)C(CN(C)C)(c1ccccn1)c1nnns1: C=C(O)C(CN(C)C)(c1ccccn1)c1nnns1; 59; 62
- CC(C)C(NC(=O)c1ccccc1)N(C)C: CC(C)C(N=C(O)c1ccccc1)N(C)C; 39; 45
- C=CCC(=O)CN: C=CC=C(O)CN; 15; 20
- C=CCC(=O)CN: CC=CC(=O)CN; -18; -19
- C=CCC(=O)CN: CC=CC(O)C=N; 22; 26
- C=CCC(=O)CN: C=CCC(O)C=N; 28; 33
- CC(C)COC(=O)c1cccc(S)c1: CC(C)COC(=O)C1=CC=CC(=S)C1; 103; 102
- C=CCC1CCOC1=O: C=CCC1=C(O)OCC1; 101; 97
- CC(C=O)c1ccccc1: CC(=CO)c1ccccc1; 22; 24
- CC(=O)C(O)C(O)Cc1ccc(N)cc1: CC(O)C(O)=C(O)Cc1ccc(N)cc1; 53; 52
- CC(=O)C(O)C(O)Cc1ccc(N)cc1: CC(O)=C(O)C(O)Cc1ccc(N)cc1; 50; 48
- CC(=O)C(O)C(O)Cc1ccc(N)cc1: C=C(O)C(O)C(O)Cc1ccc(N)cc1; 55; 56
- CC(=O)C(O)C(O)Cc1ccc(N)cc1: CC(O)C(O)C(O)=Cc1ccc(N)cc1; 37; 39